**Computed conformers (isolated molecules, atoms numbered as in the SMILES, hydrogens last, ±0.004 eV)**

CCc1ccc(OC(C)=O)[nH]1

conformer: shape, relative energy (eV)
- 1: C1-C2-C3-C4 -1°; C5-C6-O7-C8 -179°; C6-O7-C8-C9 -179°; hydrogen bond N11-H···O10 2.04 Å, 0.000
- 2: C1-C2-C3-C4 117°; C5-C6-O7-C8 177°; C6-O7-C8-C9 180°; hydrogen bond N11-H···O10 2.03 Å, 0.000
- 3: C1-C2-C3-C4 1°; C5-C6-O7-C8 6°; C6-O7-C8-C9 -180°, 0.078
- 4: C1-C2-C3-C4 114°; C5-C6-O7-C8 -4°; C6-O7-C8-C9 180°, 0.080

CN(C)c1ccc(C=O)[nH]1

- 1: C1-N2-C4-C5 154°; C6-C7-C8-O9 -179°, 0.000
- 2: C1-N2-C4-C5 147°; C6-C7-C8-O9 2°, 0.212

COC(=O)c1ccc(C(C)C)[nH]1

- 1: C1-O2-C3-O4 0°; O2-C3-C5-C6 0°; C7-C8-C9-C10 115°, 0.000
- 2: C1-O2-C3-O4 0°; O2-C3-C5-C6 0°; C7-C8-C9-C10 118°, 0.006
- 3: C1-O2-C3-O4 1°; O2-C3-C5-C6 1°; C7-C8-C9-C10 48°, 0.019
- 4: C1-O2-C3-O4 0°; O2-C3-C5-C6 -179°; C7-C8-C9-C10 120°, 0.055
- 5: C1-O2-C3-O4 1°; O2-C3-C5-C6 -180°; C7-C8-C9-C10 118°, 0.061

COC(=O)c1ccc(C(F)(F)F)[nH]1

- 1: C1-O2-C3-O4 0°; O2-C3-C5-C6 0°; C7-C8-C9-F10 59°, 0.000
- 2: C1-O2-C3-O4 0°; O2-C3-C5-C6 179°; C7-C8-C9-F10 -22°, 0.035

COC(=O)c1ccc(C)[nH]1

- 1: C1-O2-C3-O4 0°; O2-C3-C5-C6 0°, 0.000
- 2: C1-O2-C3-O4 0°; O2-C3-C5-C6 180°, 0.055

COC(=O)c1ccc(OC(C)=O)[nH]1

- 1: C1-O2-C3-O4 0°; O2-C3-C5-C6 1°; C7-C8-O9-C10 180°; C8-O9-C10-C11 180°; hydrogen bond N13-H···O12 2.07 Å, 0.000
- 2: C1-O2-C3-O4 0°; O2-C3-C5-C6 -180°; C7-C8-O9-C10 -180°; C8-O9-C10-C11 -180°; hydrogen bond N13-H···O12 2.06 Å, 0.030
- 3: C1-O2-C3-O4 0°; O2-C3-C5-C6 0°; C7-C8-O9-C10 1°; C8-O9-C10-C11 180°, 0.042